Calculated electron affinities of radicals (gas phase, 298.15 K, ±2 kJ/mol)

radical	anion	electron affinity (kJ/mol)
[O]CC=Cc1cccs1	[O-]CC=Cc1cccs1	214